Bond dissociation enthalpy by substituent (calculated, gas phase, 298.15 K, from a machine-learned potential, ±0.6 kcal/mol)

{"substituent": "trifluoromethyl", "molecule": "CN(CC(F)(F)F)C(=O)CP(C)C", "product": "CN([C]=O)CC(F)(F)F + [CH2]P(C)C", "bond_dissociation_enthalpy_kcal_per_mol": 83.1}
{"substituent": "acetyl", "molecule": "CC(=O)CN(C)C(=O)CP(C)C", "product": "CC(=O)CN(C)[C]=O + [CH2]P(C)C", "bond_dissociation_enthalpy_kcal_per_mol": 83.5}
{"substituent": "ethynyl", "molecule": "C#CCN(C)C(=O)CP(C)C", "product": "C#CCN(C)[C]=O + [CH2]P(C)C", "bond_dissociation_enthalpy_kcal_per_mol": 82.4}
{"substituent": "H", "molecule": "CN(C)C(=O)CP(C)C", "product": "CN(C)[C]=O + [CH2]P(C)C", "bond_dissociation_enthalpy_kcal_per_mol": 81.2}
{"substituent": "nitro", "molecule": "CN(C[N+](=O)[O-])C(=O)CP(C)C", "product": "CN([C]=O)C[N+](=O)[O-] + [CH2]P(C)C", "bond_dissociation_enthalpy_kcal_per_mol": 84.3}
{"substituent": "allyl", "molecule": "C=CCCN(C)C(=O)CP(C)C", "product": "C=CCCN(C)[C]=O + [CH2]P(C)C", "bond_dissociation_enthalpy_kcal_per_mol": 82.3}